# Reaction energies (calculated, gas phase, 298.15 K, ±0.6 kcal/mol)

reaction,ΔH (kcal/mol),Gibbs energy of reaction (kcal/mol),log10 K
C=CCNC=CC(N)=O + hydrogen bromide (Br) ⇌ NC(=O)C=CNCCCBr,-13.7,-2.7,1.9
C=CCNC=CC(N)=O + methane (C) ⇌ C=CCNC=C + acetamide (CC(N)=O),12.0,8.6,-6.3
O=C(O)CNO + methylamine (CN) ⇌ CNC(=O)CNO + water (O),-7.9,-7.3,5.4
O=C(O)CNO + methanol (CO) ⇌ COC(=O)CNO + water (O),-5.1,-3.9,2.9
COCOCOCS(C)(=O)=O + chlorine (ClCl) ⇌ COCOC(Cl)OCS(C)(=O)=O + hydrogen chloride (Cl),-30.8,-29.5,21.6
COCOCOCS(C)(=O)=O + chlorine (ClCl) ⇌ COC(Cl)OCOCS(C)(=O)=O + hydrogen chloride (Cl),-30.8,-29.8,21.8